Conformers of ONc1cccc2ccc(CSc3nnn[nH]3)cc12 (computed, gas phase, atoms numbered as in the SMILES, hydrogens last, from a machine-learned potential, ±0.1 kcal/mol):

conformer	shape	energy above the lowest (kcal/mol)
1	H20-O1-N2-C3 -124°; O1-N2-C3-C4 14°; C9-C10-C11-S12 -78°; C10-C11-S12-C13 -69°; C11-S12-C13-N14 -28°	0.00
2	H20-O1-N2-C3 -123°; O1-N2-C3-C4 16°; C9-C10-C11-S12 81°; C10-C11-S12-C13 77°; C11-S12-C13-N14 24°	0.94
3	H20-O1-N2-C3 123°; O1-N2-C3-C4 -17°; C9-C10-C11-S12 -81°; C10-C11-S12-C13 -79°; C11-S12-C13-N14 -17°	0.98